**Reaction energies (computed, isolated molecules, 298.15 K, machine-learned potential, ±0.02 eV)**

reaction                                                                                  type                                                 heat of reaction (eV)
C=Cc1ccc(F)s1 + O (water) → OCCc1ccc(F)s1                                                 addition of water to the C=C bond                    -0.277
C=Cc1ccc(F)s1 + BrBr (bromine) → Fc1ccc(C(Br)CBr)s1                                       addition of bromine to the C=C bond                  -1.069
C=CC=CC(=O)CCO + Cl (hydrogen chloride) → O=C(C=CCCCl)CCO                                 addition of hydrogen chloride to the C=C bond        -0.448
C=CC=CC(=O)CCO + Br (hydrogen bromide) → C=CCC(Br)C(=O)CCO                                addition of hydrogen bromide to the C=C bond         -0.394
CC(N)CCCl → C=CC(C)N + Cl (hydrogen chloride)                                             loss of hydrogen chloride                            0.675
CC(N)CCCl + ClCl (chlorine) → NC(CCl)CCCl + Cl (hydrogen chloride)                        chlorination of a saturated carbon                   -1.271
Oc1ccc(S)cn1 + O[N+](=O)[O-] (nitric acid) → O=[N+]([O-])c1nc(O)ccc1S + O (water)         nitration of the aromatic ring with nitric acid      -1.127
Oc1ccc(S)cn1 + ClCl (chlorine) → Oc1ccc(S)c(Cl)n1 + Cl (hydrogen chloride)                chlorination of the aromatic ring                    -1.304
ClCCC1CC1 + [H][H] (hydrogen) → CCCCCCl                                                   opening of the three-membered ring with hydrogen     -1.562
ClCCC1CC1 + ClCl (chlorine) → ClC(Cl)CC1CC1 + Cl (hydrogen chloride)                      chlorination of a saturated carbon                   -1.204
CS(=O)(=O)CC1CO1 + C (methane) → CC1CO1 (methyloxirane) + CS(C)(=O)=O (dimethyl sulfone)  exchange of groups with methane                      0.127
CS(=O)(=O)CC1CO1 + O (water) → CS(=O)(=O)CC(O)CO                                          opening of the epoxide with water                    -1.041
CC(CF)C(=O)O + C (methane) → CCC(=O)O (propionic acid) + CCF                              exchange of groups with methane                      0.081
CC(CF)C(=O)O + ClCl (chlorine) → CC(Cl)(CF)C(=O)O + Cl (hydrogen chloride)                chlorination of a saturated carbon                   -1.190
CC(F)Br + C (methane) → CC (ethane) + FCBr                                                exchange of groups with methane                      0.378
CC(F)Br + Cl (hydrogen chloride) → CC(F)Cl + Br (hydrogen bromide)                        exchange of bromine for chlorine                     0.025
CC(=O)CC1C2C(C)C12 + [H][H] (hydrogen) → CCC1CC1CC(C)=O                                   opening of the three-membered ring with hydrogen     -2.009
CC(=O)CC1C2C(C)C12 + C (methane) → CC=O (acetaldehyde) + CCC1C2C(C)C12                    exchange of groups with methane                      0.388
CCC1COC(SC)C1 + OO (hydrogen peroxide) → CCC1COC(S(C)=O)C1 + O (water)                    oxidation of the sulfur atom with hydrogen peroxide  -2.240
CCC1COC(SC)C1 + ClCl (chlorine) → CCC1(Cl)COC(SC)C1 + Cl (hydrogen chloride)              chlorination of a saturated carbon                   -1.385
CC(C)CNCC1CC1 + C (methane) → CC (ethane) + CCCNCC1CC1                                    exchange of groups with methane                      0.193
CC(C)CNCC1CC1 + ClCl (chlorine) → CC(C)CNCC1CC1Cl + Cl (hydrogen chloride)                chlorination of a saturated carbon                   -1.205